**Electron affinities of radicals (computed, isolated molecules, 298.15 K, from a machine-learned potential, ±0.5 kcal/mol)**

radical	anion	electron affinity (kcal/mol)
COC(=O)[CH]NC(=O)C(N)CN	COC(=O)[CH-]NC(=O)C(N)CN	40.1
COC(=O)C[N]C(=O)C(N)CN	COC(=O)C[N-]C(=O)C(N)CN	74.1
COC(=O)CNC(=O)[C](N)CN	COC(=O)CNC(=O)[C-](N)CN	26.7
COC(=O)CNC(=O)C([NH])CN	COC(=O)CNC(=O)C([NH-])CN	41.1
[O]CCc1c[nH]c(Cl)n1	[O-]CCc1c[nH]c(Cl)n1	49.5
OCCC1=C[N]C(Cl)=N1	OCCc1c[n-]c(Cl)n1	71.4
[CH2]C(=O)c1cccc(C(=O)NCC=O)c1	[CH2-]C(=O)c1cccc(C(=O)NCC=O)c1	54.1
CC(=O)c1cccc(C(=O)[N]CC=O)c1	CC(=O)c1cccc(C(=O)[N-]CC=O)c1	83.0
CC(=O)c1cccc(C(=O)N[CH]C=O)c1	CC(=O)c1cccc(C(=O)N[CH-]C=O)c1	50.9
C1[N]CC2OCOC2N1	C1[N-]CC2OCOC2N1	28.7
[NH]C(=O)C1CCN(O)C1	[NH-]C(=O)C1CCN(O)C1	68.6
NC(=O)[C]1CCN(O)C1	NC(=O)[C-]1CCN(O)C1	33.8